**Vibrations, calculated (gas phase, harmonic)**

C=C[C@H](O/C=C/C(C)=O)C(=O)OC, C9H12O4:

Vibrational wavenumbers, cm⁻¹: 36, 49, 51, 72, 92, 135, 143, 153, 172, 196, 205, 240, 282, 313, 363, 401, 446, 486, 522, 583, 630, 651, 738, 792, 848, 857, 912, 959, 973, 987, 1014, 1019, 1026, 1048, 1064, 1185, 1189, 1210, 1228, 1243, 1284, 1310, 1318, 1331, 1368, 1374, 1400, 1465, 1479, 1482, 1491, 1497, 1507, 1673, 1698, 1729, 1816, 3048, 3070, 3074, 3119, 3152, 3155, 3165, 3182, 3188, 3201, 3216, 3247
Zero-point energy: 524 kJ/mol
Entropy at 298.15 K (vibrations below 60 cm^-1 counted as 60): 508.6 J/(mol K)
Rotational constants (GHz): 1.121, 0.473, 0.385

C=C[C@H](O/C=C\C(C)=O)C(=O)OC, C9H12O4:

Vibrational wavenumbers, cm⁻¹: 20, 42, 49, 76, 96, 104, 141, 156, 192, 202, 222, 268, 318, 337, 340, 359, 468, 510, 583, 603, 610, 658, 736, 793, 799, 820, 930, 958, 959, 978, 1005, 1018, 1035, 1050, 1053, 1111, 1186, 1194, 1220, 1250, 1282, 1294, 1314, 1322, 1380, 1400, 1448, 1451, 1474, 1480, 1483, 1497, 1508, 1692, 1696, 1726, 1819, 3011, 3048, 3070, 3122, 3155, 3157, 3164, 3166, 3188, 3194, 3212, 3263
Zero-point energy: 523 kJ/mol
Entropy at 298.15 K (vibrations below 60 cm^-1 counted as 60): 506.3 J/(mol K)
Rotational constants (GHz): 1.428, 0.416, 0.351

CC(=O)n1nnnc1S(N)(=O)=O, C3H5N5O3S:

Vibrational wavenumbers, cm⁻¹: 38, 78, 124, 137, 148, 158, 208, 289, 292, 321, 399, 415, 468, 512, 530, 571, 584, 646, 674, 712, 734, 912, 970, 983, 1065, 1073, 1099, 1117, 1167, 1223, 1260, 1339, 1403, 1425, 1460, 1470, 1480, 1480, 1600, 1846, 3070, 3146, 3187, 3541, 3655
Zero-point energy: 293 kJ/mol
Entropy at 298.15 K (vibrations below 60 cm^-1 counted as 60): 439.8 J/(mol K)
Rotational constants (GHz): 1.386, 0.778, 0.556

C#CC[C@H]1O[C@H]1S, C5H6OS:

Vibrational wavenumbers, cm⁻¹: 42, 134, 192, 213, 312, 331, 410, 439, 517, 649, 662, 731, 806, 865, 931, 966, 982, 1060, 1121, 1164, 1235, 1287, 1319, 1349, 1474, 1484, 2180, 2707, 3060, 3110, 3139, 3164, 3463
Zero-point energy: 248 kJ/mol
Entropy at 298.15 K (vibrations below 60 cm^-1 counted as 60): 364.3 J/(mol K)
Rotational constants (GHz): 3.472, 1.496, 1.160

C#CC[C@H]1O[C@@H]1S, C5H6OS:

Vibrational wavenumbers, cm⁻¹: 59, 107, 187, 239, 253, 326, 370, 449, 504, 652, 663, 719, 810, 909, 938, 964, 992, 1068, 1115, 1148, 1230, 1278, 1326, 1347, 1481, 1486, 2181, 2709, 3053, 3099, 3134, 3144, 3463
Zero-point energy: 248 kJ/mol
Entropy at 298.15 K (vibrations below 60 cm^-1 counted as 60): 368.6 J/(mol K)
Rotational constants (GHz): 4.326, 1.149, 0.951

CS(=O)(=O)c1cccc(S)c1O, C7H8O3S2:

Vibrational wavenumbers, cm⁻¹: 39, 82, 148, 171, 186, 228, 238, 270, 306, 314, 327, 390, 397, 461, 526, 550, 560, 574, 611, 717, 742, 765, 790, 821, 845, 932, 939, 978, 981, 986, 1102, 1131, 1164, 1184, 1220, 1276, 1318, 1353, 1361, 1416, 1458, 1462, 1480, 1515, 1622, 1636, 2728, 3057, 3163, 3174, 3184, 3205, 3219, 3536
Zero-point energy: 376 kJ/mol
Entropy at 298.15 K (vibrations below 60 cm^-1 counted as 60): 443.1 J/(mol K)
Rotational constants (GHz): 1.431, 0.503, 0.407